## Bond strengths of CC(c1nn[nH]c1Cl)C1CCCCS1 (calculated, gas phase, 298.15 K, machine-learned potential, ±0.6 kcal/mol)

bond	radicals formed	bond dissociation enthalpy (kcal/mol)
C-C	[CH3] + Clc1[nH]nnc1[CH]C1CCCCS1	79.2
C-C	C[CH]C1CCCCS1 + Clc1[c]nn[nH]1	111.0
C-Cl	CC(c1[c][nH]nn1)C1CCCCS1 + [Cl]	99.9
C-C	C[CH]c1nn[nH]c1Cl + [CH]1CCCCS1	72.4
C-H	[CH2]C(c1nn[nH]c1Cl)C1CCCCS1 + [H]	102.2
C-H	C[C](c1nn[nH]c1Cl)C1CCCCS1 + [H]	91.7
N-H	CC(C1=C(Cl)[N]N=N1)C1CCCCS1 + [H]	100.1
C-H	CC([C]1CCCCS1)c1nn[nH]c1Cl + [H]	92.4
C-H	CC(c1nn[nH]c1Cl)C1[CH]CCCS1 + [H]	98.5
C-H	CC(c1nn[nH]c1Cl)C1C[CH]CCS1 + [H]	99.1
C-H	CC(c1nn[nH]c1Cl)C1CC[CH]CS1 + [H]	98.5
C-H	CC(c1nn[nH]c1Cl)C1CCC[CH]S1 + [H]	93.3